**Conformers (calculated, isolated molecules, atoms numbered as in the SMILES, hydrogens last, machine-learned potential, ±0.1 kcal/mol)**

**COc1ccc([C@@H](O)[C@H](O)C[SiH3])cc1**

conformer: shape | ΔE (kcal/mol)
1: C1-O2-C3-C4 179°; C5-C6-C7-O8 140°; C6-C7-O8-H21 -58°; C6-C7-C9-O10 -178°; C7-C9-O10-H23 48°; hydrogen bond O10-H···O8 2.18 Å | 0.00
2: C1-O2-C3-C4 1°; C5-C6-C7-O8 137°; C6-C7-O8-H21 -60°; C6-C7-C9-O10 -178°; C7-C9-O10-H23 47°; hydrogen bond O10-H···O8 2.17 Å | 0.44
3: C1-O2-C3-C4 -1°; C5-C6-C7-O8 -43°; C6-C7-O8-H21 -60°; C6-C7-C9-O10 -179°; C7-C9-O10-H23 47°; hydrogen bond O10-H···O8 2.17 Å | 0.52
4: C1-O2-C3-C4 -180°; C5-C6-C7-O8 125°; C6-C7-O8-H21 -56°; C6-C7-C9-O10 -180°; C7-C9-O10-H23 47°; hydrogen bond O10-H···O8 2.16 Å | 0.86
5: C1-O2-C3-C4 0°; C5-C6-C7-O8 -28°; C6-C7-O8-H21 -53°; C6-C7-C9-O10 64°; C7-C9-O10-H23 -71° | 1.96

**COc1ccc(C[C@@H](O)[C@@H](O)C(=O)O)cc1**

1: C1-O2-C3-C4 -178°; C5-C6-C7-C8 -68°; C6-C7-C8-O9 165°; C7-C8-O9-H25 72°; C7-C8-C10-O11 -65°; hydrogen bond O11-H···O13 2.05 Å | 0.00
2: C1-O2-C3-C4 -1°; C5-C6-C7-C8 -68°; C6-C7-C8-O9 163°; C7-C8-O9-H25 73°; C7-C8-C10-O11 -66°; hydrogen bond O11-H···O13 2.05 Å | 0.21
3: C1-O2-C3-C4 1°; C5-C6-C7-C8 -76°; C6-C7-C8-O9 178°; C7-C8-O9-H25 48°; C7-C8-C10-O11 173°; hydrogen bond O11-H···O9 2.24 Å; hydrogen bond O14-H···O11 1.91 Å | 1.00
4: C1-O2-C3-C4 0°; C5-C6-C7-C8 -82°; C6-C7-C8-O9 72°; C7-C8-O9-H25 -175°; C7-C8-C10-O11 174°; hydrogen bond O11-H···O13 2.02 Å | 1.17
5: C1-O2-C3-C4 179°; C5-C6-C7-C8 -99°; C6-C7-C8-O9 -65°; C7-C8-O9-H25 173°; C7-C8-C10-O11 51°; hydrogen bond O11-H···O13 2.04 Å | 1.25